## Reaction energies (calculated, isolated molecules, 298.15 K, from a machine-learned potential, ±0.8 kcal/mol)

reaction: reaction enthalpy (kcal/mol)
CC(=O)OCOC(=O)C(O)C(F)(F)F = CC(=O)OCOC(=O)C(=O)C(F)(F)F + hydrogen, [H][H]: 31.2
CC(=O)OCOC(=O)C(O)C(F)(F)F + water, O = CC(=O)OCO + O=C(O)C(O)C(F)(F)F: -1.5
CC(=O)OCOC(=O)C(O)C(F)(F)F + chlorine, ClCl = CC(=O)OCOC(=O)C(O)(Cl)C(F)(F)F + hydrogen chloride, Cl: -25.7
CC(=O)OCOC(=O)C(O)C(F)(F)F + water, O = acetic acid, CC(=O)O + O=C(OCO)C(O)C(F)(F)F: -1.8
CC(=O)OCOC(=O)C(O)C(F)(F)F + methane, C = CC(=O)OCOC(=O)C(C)O + fluoroform, FC(F)F: 1.6
CC(=O)OCOC(=O)C(O)C(F)(F)F + chlorine, ClCl = CC(=O)OC(Cl)OC(=O)C(O)C(F)(F)F + hydrogen chloride, Cl: -26.9
C=CC=C(C(=O)P(C)C)C1CO1 + methane, C = C=C(C(=O)P(C)C)C1CO1 + propene, C=CC: 7.7
C=CC=C(C(=O)P(C)C)C1CO1 + hydroxylamine, NO = C=CC=C(C(=NO)P(C)C)C1CO1 + water, O: -10.9
C=CC=C(C(=O)P(C)C)C1CO1 + hydrogen, [H][H] = C=CC=C(C1CO1)C(O)P(C)C: -13.2
C=CC=C(C(=O)P(C)C)C1CO1 + water, O = CP(C)C(=O)C(=CCCO)C1CO1: -7.8
C=CC=C(C(=O)P(C)C)C1CO1 + ethylene, C=C = CP(C)C(=O)C1(C2CO2)C=CCCC1: -36.7
C=CC=C(C(=O)P(C)C)C1CO1 + methanol, CO = C=CC=C(C1CO1)C(O)(OC)P(C)C: -4.3
C=CC=C(C(=O)P(C)C)C1CO1 + bromine, BrBr = C=CC(Br)C(Br)(C(=O)P(C)C)C1CO1: -18.1
C=CC=C(C(=O)P(C)C)C1CO1 + chlorine, ClCl = C=CC=C(C(=O)P(C)C)C1(Cl)CO1 + hydrogen chloride, Cl: -30.8
CC(=O)COC(=O)CP(C)(C)=O + hydrogen cyanide, C#N = CC(O)(C#N)COC(=O)CP(C)(C)=O: -12.6
CC(=O)COC(=O)CP(C)(C)=O + water, O = CC(=O)CO + CP(C)(=O)CC(=O)O: 2.3
CC(=O)COC(=O)CP(C)(C)=O + methylamine, CN = CN=C(C)COC(=O)CP(C)(C)=O + water, O: 1.0
CC(=O)COC(=O)CP(C)(C)=O + hydrogen, [H][H] = CC(O)COC(=O)CP(C)(C)=O: -18.7
CC(=O)COC(=O)CP(C)(C)=O + methane, C = acetone, CC(C)=O + COC(=O)CP(C)(C)=O: 5.0
CC(=O)COC(=O)CP(C)(C)=O + methanol, CO = COC(C)(O)COC(=O)CP(C)(C)=O: -9.0
CC(=O)COC(=O)CP(C)(C)=O + hydroxylamine, NO = CC(COC(=O)CP(C)(C)=O)=NO + water, O: -8.8
CC(=O)COC(=O)CP(C)(C)=O + water, O = CC(O)(O)COC(=O)CP(C)(C)=O: -9.6